## Proton affinities (calculated, isolated molecules, 298.15 K, ±0.5 kcal/mol)

### c1cncc(-c2ccco2)c1 (3-(2-furyl)pyridine)

ion formed: atom, proton affinity (kcal/mol)
c1c[nH+]cc(-c2ccco2)c1: N, 226.6

### COC(C)=NCCC(C)=O

COC(C)=[NH+]CCC(C)=O: N, 235.8

### CN=C(CC(F)(F)F)OC(F)(F)F

C[NH+]=C(CC(F)(F)F)OC(F)(F)F: N, 207.3